Calculated positions (Å), relaxed molecules. Atoms in the order of the SMILES, hydrogens last

C#CCSSCc1ccccc1:

{"atoms": ["C", "C", "C", "S", "S", "C", "C", "C", "C", "C", "C", "C", "H", "H", "H", "H", "H", "H", "H", "H", "H", "H"],
 "positions": [[2.768, -2.891, 1.164], [2.347, -1.763, 1.092], [1.86, -0.401, 0.956], [2.558, 0.297, -0.591], [1.829, 2.188, -0.579], [0.238, 2.026, -1.474], [-0.698, 1.065, -0.818], [-0.822, -0.236, -1.304], [-1.62, -1.164, -0.643], [-2.308, -0.797, 0.508], [-2.201, 0.505, 0.992], [-1.4, 1.427, 0.334], [3.132, -3.884, 1.242], [2.188, 0.219, 1.787], [0.773, -0.383, 0.895], [-0.159, 3.042, -1.474], [0.456, 1.736, -2.499], [-0.276, -0.525, -2.192], [-1.7, -2.173, -1.022], [-2.926, -1.518, 1.024], [-2.74, 0.798, 1.882], [-1.301, 2.433, 0.721]]}

Bonds of each atom but hydrogen, with their lengths:
C1: C2 1.206, H13 1.060
C2: C1 1.206, C3 1.453
C3: C2 1.453, S4 1.835, H14 1.087, H15 1.089
S4: C3 1.835, S5 2.027
S5: S4 2.027, C6 1.833
C6: S5 1.833, C7 1.493, H16 1.091, H17 1.087
C7: C6 1.493, C8 1.394, C12 1.397
C8: C7 1.394, C9 1.391, H18 1.082
C9: C8 1.391, C10 1.390, H19 1.081
C10: C9 1.390, C11 1.393, H20 1.081
C11: C10 1.393, C12 1.387, H21 1.081
C12: C7 1.397, C11 1.387, H22 1.082

Angles: C1–C2–C3 178°, C2–C3–S4 108°, C3–S4–S5 102°, S4–S5–C6 103°, S5–C6–C7 113°, C6–C7–C8 120°, C6–C7–C12 121°, C8–C7–C12 119°, C7–C8–C9 121°, C8–C9–C10 120°, C9–C10–C11 120°, C10–C11–C12 120°, C7–C12–C11 121°

CC(C)(C)C(=S)COC(F)(F)F:

{"atoms": ["C", "C", "C", "C", "C", "S", "C", "O", "C", "F", "F", "F", "H", "H", "H", "H", "H", "H", "H", "H", "H", "H", "H"],
 "positions": [[-1.262, -2.02, -1.039], [-0.621, -0.877, -0.254], [-1.451, 0.393, -0.471], [-0.627, -1.252, 1.238], [0.825, -0.657, -0.683], [1.748, -1.793, -1.385], [1.434, 0.714, -0.499], [1.258, 1.145, 0.864], [1.553, 2.432, 1.084], [1.417, 2.672, 2.375], [0.74, 3.261, 0.415], [2.8, 2.744, 0.721], [-0.743, -2.96, -0.869], [-2.298, -2.129, -0.718], [-1.249, -1.816, -2.109], [-1.443, 0.693, -1.52], [-1.1, 1.225, 0.135], [-2.484, 0.191, -0.192], [-0.226, -0.457, 1.86], [-1.655, -1.45, 1.544], [-0.041, -2.157, 1.402], [0.93, 1.418, -1.165], [2.493, 0.681, -0.732]]}

Bonds of each atom but hydrogen, with their lengths:
C1: C2 1.528, H13 1.087, H14 1.090, H15 1.089
C2: C1 1.528, C3 1.533, C4 1.538, C5 1.524
C3: C2 1.533, H16 1.091, H17 1.088, H18 1.089
C4: C2 1.538, H19 1.086, H20 1.091, H21 1.091
C5: C2 1.524, S6 1.623, C7 1.511
S6: C5 1.623
C7: C5 1.511, O8 1.440, H22 1.092, H23 1.085
O8: C7 1.440, C9 1.339
C9: O8 1.339, F10 1.320, F11 1.340, F12 1.336
F10: C9 1.320
F11: C9 1.340
F12: C9 1.336

Angles: C1–C2–C3 109°, C1–C2–C4 108°, C1–C2–C5 111°, C3–C2–C4 110°, C3–C2–C5 111°, C4–C2–C5 108°, C2–C5–S6 124°, C2–C5–C7 119°, S6–C5–C7 117°, C5–C7–O8 110°, C7–O8–C9 115°, O8–C9–F10 108°, O8–C9–F11 112°, O8–C9–F12 113°, F10–C9–F11 108°, F10–C9–F12 109°, F11–C9–F12 107°

C=C(Br)CO/C=C/c1ccncc1:

{"atoms": ["C", "C", "Br", "C", "O", "C", "C", "C", "C", "C", "N", "C", "C", "H", "H", "H", "H", "H", "H", "H", "H", "H", "H"],
 "positions": [[-1.109, 2.098, 2.352], [-0.93, 0.944, 2.98], [0.039, 0.845, 4.604], [-1.449, -0.4, 2.557], [-2.135, -0.362, 1.323], [-1.389, -0.416, 0.194], [-0.055, -0.358, 0.091], [0.645, -0.442, -1.193], [1.944, 0.053, -1.306], [2.597, -0.006, -2.531], [2.058, -0.519, -3.64], [0.818, -1.004, -3.523], [0.085, -0.997, -2.347], [-0.711, 3.021, 2.74], [-1.667, 2.111, 1.427], [-2.172, -0.748, 3.293], [-0.631, -1.123, 2.518], [-2.031, -0.504, -0.671], [0.559, -0.185, 0.964], [2.442, 0.488, -0.45], [3.604, 0.38, -2.627], [0.39, -1.43, -4.422], [-0.9, -1.443, -2.333]]}

Bonds of each atom but hydrogen, with their lengths:
C1: C2 1.326, H14 1.077, H15 1.080
C2: C1 1.326, Br3 1.894, C4 1.502
Br3: C2 1.894
C4: C2 1.502, O5 1.412, H16 1.089, H17 1.092
O5: C4 1.412, C6 1.354
C6: O5 1.354, C7 1.339, H18 1.081
C7: C6 1.339, C8 1.465, H19 1.081
C8: C7 1.465, C9 1.395, C13 1.398
C9: C8 1.395, C10 1.389, H20 1.082
C10: C9 1.389, N11 1.336, H21 1.083
N11: C10 1.336, C12 1.337
C12: N11 1.337, C13 1.386, H22 1.083
C13: C8 1.398, C12 1.386, H23 1.081

Angles: C1–C2–Br3 121°, C1–C2–C4 127°, Br3–C2–C4 112°, C2–C4–O5 113°, C4–O5–C6 117°, O5–C6–C7 128°, C6–C7–C8 123°, C7–C8–C9 120°, C7–C8–C13 124°, C9–C8–C13 117°, C8–C9–C10 120°, C9–C10–N11 124°, C10–N11–C12 116°, N11–C12–C13 124°, C8–C13–C12 119°

C6=C7 E: O5 and C8 on opposite sides